Calculated conformers (isolated molecules, atoms numbered as in the SMILES, hydrogens last, ±0.1 kcal/mol)

CP(C)CC(C)(C)c1ncc(NO)[nH]1

| conformer | shape | energy above the lowest (kcal/mol) |
| --- | --- | --- |
| 1 | C1-P2-C4-C5 165°; P2-C4-C5-C6 172°; C4-C5-C8-N9 87°; C10-C11-N12-O13 99°; C11-N12-O13-H31 129° | 0.00 |
| 2 | C1-P2-C4-C5 167°; P2-C4-C5-C6 172°; C4-C5-C8-N9 83°; C10-C11-N12-O13 97°; C11-N12-O13-H31 129° | 0.00 |
| 3 | C1-P2-C4-C5 163°; P2-C4-C5-C6 51°; C4-C5-C8-N9 -126°; C10-C11-N12-O13 104°; C11-N12-O13-H31 129° | 0.58 |
| 4 | C1-P2-C4-C5 -85°; P2-C4-C5-C6 -180°; C4-C5-C8-N9 -109°; C10-C11-N12-O13 104°; C11-N12-O13-H31 132° | 1.54 |
| 5 | C1-P2-C4-C5 -176°; P2-C4-C5-C6 60°; C4-C5-C8-N9 110°; C10-C11-N12-O13 101°; C11-N12-O13-H31 132° | 1.74 |

CP(C)C[C@@](C)(CC#N)c1ccc(O)c2nnc(C(=O)O)cc12

| conformer | shape | energy above the lowest (kcal/mol) |
| --- | --- | --- |
| 1 | C1-P2-C4-C5 -170°; P2-C4-C5-C6 65°; C4-C5-C7-C8 178°; C4-C5-C10-C11 117°; C12-C13-O14-H39 180°; hydrogen bond O14-H···N16 2.06 Å; hydrogen bond O21-H···N17 2.01 Å | 0.00 |
| 2 | C1-P2-C4-C5 -166°; P2-C4-C5-C6 66°; C4-C5-C7-C8 -55°; C4-C5-C10-C11 117°; C12-C13-O14-H39 -179°; hydrogen bond O14-H···N16 2.07 Å; hydrogen bond O21-H···N17 2.00 Å | 0.39 |
| 3 | C1-P2-C4-C5 -156°; P2-C4-C5-C6 -175°; C4-C5-C7-C8 -171°; C4-C5-C10-C11 -117°; C12-C13-O14-H39 180°; hydrogen bond O14-H···N16 2.06 Å; hydrogen bond O21-H···N17 2.00 Å | 2.32 |
| 4 | C1-P2-C4-C5 -168°; P2-C4-C5-C6 65°; C4-C5-C7-C8 -55°; C4-C5-C10-C11 117°; C12-C13-O14-H39 -179°; hydrogen bond O14-H···N16 2.05 Å | 3.21 |
| 5 | C1-P2-C4-C5 97°; P2-C4-C5-C6 -49°; C4-C5-C7-C8 53°; C4-C5-C10-C11 -119°; C12-C13-O14-H39 180°; hydrogen bond O14-H···N16 2.06 Å | 3.96 |

CP(C)C[C@@](C)(CCO)c1nnc[nH]1

| conformer | shape | energy above the lowest (kcal/mol) |
| --- | --- | --- |
| 1 | C1-P2-C4-C5 -163°; P2-C4-C5-C6 71°; C4-C5-C7-C8 -167°; C5-C7-C8-O9 -51°; C7-C8-O9-H30 -41°; hydrogen bond O9-H···N11 2.22 Å | 0.00 |
| 2 | C1-P2-C4-C5 98°; P2-C4-C5-C6 -59°; C4-C5-C7-C8 32°; C5-C7-C8-O9 66°; C7-C8-O9-H30 179°; hydrogen bond N14-H···O9 1.86 Å | 1.47 |
| 3 | C1-P2-C4-C5 172°; P2-C4-C5-C6 160°; C4-C5-C7-C8 51°; C5-C7-C8-O9 79°; C7-C8-O9-H30 73°; hydrogen bond N14-H···O9 1.84 Å | 2.09 |
| 4 | C1-P2-C4-C5 137°; P2-C4-C5-C6 180°; C4-C5-C7-C8 -71°; C5-C7-C8-O9 67°; C7-C8-O9-H30 175° | 3.26 |
| 5 | C1-P2-C4-C5 161°; P2-C4-C5-C6 51°; C4-C5-C7-C8 -172°; C5-C7-C8-O9 81°; C7-C8-O9-H30 70° | 3.33 |